# Reaction energies (calculated, isolated molecules, 298.15 K, ±3 kJ/mol)

reaction	ΔH (kJ/mol)	Gibbs energy of reaction (kJ/mol)
FC(CC(F)(F)F)Oc1ccccc1 + nitric acid (O[N+](=O)[O-]) -> O=[N+]([O-])c1ccccc1OC(F)CC(F)(F)F + water (O)	-106	-99
FC(CC(F)(F)F)Oc1ccccc1 + methane (C) -> CCC(F)(F)F + FCOc1ccccc1	20	9
FC(CC1CC1)OC(F)(F)F + chlorine (ClCl) -> FC(F)(F)OC(F)(Cl)CC1CC1 + hydrogen chloride (Cl)	-109	-104
FC(CC1CC1)OC(F)(F)F + methane (C) -> CC(F)OC(F)(F)F + methylcyclopropane (CC1CC1)	13	3